Computed geometry and vibrations (isolated molecules, Å, at the energy minimum):

**C=Cc1ccccc1NC(C)(C)COC, C13H19NO**

34
C=Cc1ccccc1NC(C)(C)COC
H -1.305 0.368 1.628
C 1.988 0.096 0.574
H -3.875 2.609 -0.620
C -1.730 -1.879 -0.958
C 3.165 -0.498 1.043
H 4.402 -2.247 1.105
H 3.604 2.290 0.981
H -0.009 0.932 -0.698
H 0.862 -2.506 -1.289
H -2.783 -2.092 -0.770
H -2.779 2.810 -2.006
C 1.130 -0.651 -0.256
C 2.647 -2.537 -0.107
H -1.556 -1.871 -2.033
C 2.547 2.452 1.142
H 2.898 -3.551 -0.384
C 3.496 -1.804 0.718
C -2.835 2.779 -0.914
C -1.359 -0.533 -0.346
H 3.805 0.072 1.702
H -0.703 -1.295 1.568
N -0.033 -0.072 -0.809
C -1.455 -0.611 1.178
H -3.358 0.237 -0.556
H -2.499 3.729 -0.510
H 2.235 3.439 1.451
C 1.651 1.477 0.955
H -1.149 -2.684 -0.513
H -2.313 0.496 -1.976
O -1.993 1.777 -0.393
C -2.344 0.498 -0.879
H -2.438 -0.979 1.476
C 1.486 -1.959 -0.598
H 0.601 1.708 1.094

Frequencies (harmonic, cm-1): 24, 60, 61, 92, 99, 128, 160, 178, 231, 240, 245, 267, 295, 302, 316, 332, 380, 426, 436, 462, 512, 522, 552, 584, 636, 663, 725, 774, 786, 797, 844, 876, 887, 932, 936, 944, 962, 968, 993, 995, 1029, 1033, 1044, 1055, 1077, 1118, 1161, 1174, 1183, 1203, 1215, 1228, 1250, 1280, 1282, 1303, 1316, 1326, 1337, 1397, 1406, 1425, 1452, 1476, 1480, 1489, 1494, 1500, 1503, 1508, 1514, 1518, 1523, 1543, 1622, 1654, 1675, 2983, 3000, 3029, 3035, 3039, 3057, 3109, 3114, 3130, 3134, 3143, 3146, 3153, 3179, 3187, 3204, 3217, 3240, 3551
Zero-point energy: 778 kJ/mol
Entropy at 298.15 K (vibrations below 60 cm^-1 counted as 60): 521.8 J/(mol K)
Rotational constants (GHz): 0.908, 0.424, 0.316

**C=Cc1ccccc1O[C@@H]1CCNC1, C12H15NO**

29
C=Cc1ccccc1O[C@@H]1CCNC1
H -0.144 3.166 -0.397
C -0.693 -0.510 0.286
N 1.719 2.589 -1.226
C -1.152 -2.162 1.972
H -1.214 1.091 -1.736
H 1.169 -0.429 -1.714
H -2.102 -3.967 1.303
H 2.121 1.993 -3.182
C 0.261 2.644 -1.260
C 0.880 0.513 -2.174
C -1.243 -1.350 -0.679
H -2.169 -3.239 -1.067
C -0.207 1.195 -1.329
H -1.278 -1.051 -1.715
C -0.629 -0.915 1.633
H -0.045 1.034 2.398
C 2.044 1.536 -2.194
H 0.919 0.292 4.485
H 1.992 2.272 -0.303
H 3.007 1.090 -1.959
C -1.744 -2.596 -0.310
C -0.036 -0.021 2.636
H -1.142 -2.462 3.011
H 0.591 -1.470 4.048
H -0.050 3.166 -2.168
C -1.702 -3.006 1.015
H 0.518 0.295 -3.179
C 0.516 -0.424 3.785
O -0.188 0.725 0.020

Frequencies (harmonic, cm-1): 32, 60, 75, 90, 125, 166, 209, 226, 272, 320, 365, 424, 460, 502, 536, 581, 605, 656, 660, 734, 761, 776, 789, 817, 845, 864, 868, 898, 928, 943, 953, 958, 988, 993, 1001, 1023, 1044, 1069, 1080, 1106, 1127, 1134, 1179, 1214, 1219, 1251, 1257, 1277, 1313, 1319, 1324, 1334, 1337, 1343, 1378, 1387, 1456, 1476, 1485, 1489, 1490, 1516, 1526, 1626, 1647, 1677, 3042, 3052, 3060, 3071, 3112, 3129, 3131, 3150, 3183, 3185, 3191, 3208, 3221, 3242, 3508
Zero-point energy: 652 kJ/mol
Entropy at 298.15 K (vibrations below 60 cm^-1 counted as 60): 466.5 J/(mol K)
Rotational constants (GHz): 1.166, 0.463, 0.362

**C=Cc1ccccc1S[C@@H]1CO[C@@H]2CCCC[C@@H]21, C16H20OS**

38
C=Cc1ccccc1S[C@@H]1CO[C@@H]2CCCC[C@@H]21
H 1.162 -1.538 1.899
H -1.363 -2.240 -0.953
H 0.161 -5.120 1.805
H -0.578 0.089 1.877
H 1.248 1.610 -2.501
C 1.500 -2.042 0.990
C -0.812 -3.788 0.425
C 0.574 2.463 0.007
O -1.466 -1.543 0.989
C 0.562 -1.688 -0.165
C 1.537 -3.543 1.248
C -0.647 4.119 -1.244
C 0.126 -0.221 -0.165
H -1.833 -4.074 0.679
H 2.499 -1.660 0.774
C -0.814 -2.336 -0.006
H 0.748 2.830 2.105
H 2.229 -3.761 2.062
H -1.010 4.495 -2.191
H -0.224 -3.543 2.477
H 1.913 -4.063 0.362
H 1.015 -1.968 -1.118
H -0.514 4.961 2.034
C -0.975 -0.205 0.903
H -0.513 -4.391 -0.438
H -1.786 0.474 0.636
C 0.076 2.922 -1.227
S 1.480 0.943 0.143
H -1.423 5.773 -0.128
C 0.327 2.181 -2.472
C -0.356 4.395 1.128
C -0.495 2.160 -3.525
H -0.299 0.021 -1.139
H -0.235 1.612 -4.418
C 0.140 -4.053 1.583
H -1.446 2.676 -3.518
C -0.867 4.847 -0.084
C 0.358 3.205 1.169

Frequencies (harmonic, cm-1): 19, 34, 48, 89, 104, 115, 141, 163, 166, 203, 260, 272, 304, 307, 355, 371, 414, 430, 449, 467, 482, 519, 585, 613, 641, 660, 694, 697, 761, 783, 789, 808, 815, 825, 874, 892, 895, 924, 936, 952, 972, 980, 1002, 1011, 1016, 1026, 1039, 1055, 1068, 1069, 1077, 1081, 1108, 1125, 1146, 1151, 1176, 1189, 1203, 1220, 1223, 1259, 1273, 1289, 1298, 1305, 1310, 1322, 1324, 1352, 1354, 1372, 1381, 1391, 1393, 1406, 1422, 1450, 1472, 1477, 1486, 1495, 1503, 1504, 1530, 1605, 1635, 1675, 2971, 3014, 3030, 3034, 3037, 3039, 3055, 3066, 3078, 3082, 3084, 3087, 3091, 3147, 3165, 3181, 3189, 3199, 3209, 3240
Zero-point energy: 856 kJ/mol
Entropy at 298.15 K (vibrations below 60 cm^-1 counted as 60): 538.4 J/(mol K)
Rotational constants (GHz): 0.831, 0.212, 0.201

**C=Cc1ccccc1S[C@@H]1CO[C@@H]2CCCC[C@H]21, C16H20OS**

38
C=Cc1ccccc1S[C@@H]1CO[C@@H]2CCCC[C@H]21
C -2.567 -1.107 -1.532
H -0.266 -5.008 -0.561
H -1.291 0.924 -0.617
C -0.309 2.736 -1.327
C 0.993 -3.478 -1.394
C 1.495 2.823 1.838
H 0.239 2.943 -2.248
C 0.658 0.024 1.158
C 1.508 1.699 2.881
H 1.644 -0.450 3.026
C -0.102 -1.379 -1.891
C -3.609 -1.235 -0.705
H -1.328 3.113 -1.433
C 0.708 1.153 0.145
H 1.712 1.208 -0.291
H 0.562 1.718 3.430
O 0.359 3.408 -0.257
H -4.496 -0.632 -0.836
C -0.214 -3.995 -0.933
C -1.333 -1.902 -1.457
H 0.859 -0.941 0.691
H 1.981 -1.749 -2.202
H 2.296 1.880 3.612
C 1.046 -2.174 -1.865
H -0.539 2.433 1.326
H 2.463 2.895 1.337
H -0.345 -0.032 1.593
H 1.888 -4.085 -1.381
C 0.439 2.486 0.819
C 1.691 0.316 2.251
H 2.690 0.256 1.809
S 0.058 0.284 -2.485
H -2.601 -0.366 -2.321
H -2.306 -3.634 -0.658
C -1.360 -3.214 -0.973
C -0.310 1.227 -0.984
H -3.600 -1.930 0.124
H 1.290 3.785 2.309

Frequencies (harmonic, cm-1): 13, 33, 45, 82, 108, 119, 148, 177, 198, 210, 263, 272, 294, 323, 343, 395, 427, 434, 444, 462, 489, 502, 523, 572, 586, 657, 660, 697, 760, 784, 790, 809, 811, 852, 878, 891, 900, 935, 944, 959, 972, 979, 1002, 1019, 1029, 1037, 1039, 1069, 1071, 1080, 1082, 1107, 1112, 1145, 1148, 1151, 1176, 1186, 1221, 1223, 1226, 1244, 1272, 1286, 1295, 1300, 1306, 1321, 1324, 1344, 1349, 1372, 1375, 1382, 1388, 1412, 1428, 1450, 1472, 1491, 1493, 1499, 1503, 1508, 1522, 1604, 1635, 1675, 2932, 3012, 3020, 3024, 3028, 3035, 3041, 3065, 3080, 3084, 3085, 3091, 3095, 3148, 3162, 3181, 3188, 3198, 3208, 3241
Zero-point energy: 856 kJ/mol
Entropy at 298.15 K (vibrations below 60 cm^-1 counted as 60): 536.2 J/(mol K)
Rotational constants (GHz): 0.587, 0.273, 0.240